## Isomers of C13H18O4S (computed, isolated molecules, 298.15 K, ±3 kJ/mol)

isomer: relative enthalpy (kJ/mol)
- CC(C)(C)COC(=O)c1cccc(S(C)(=O)=O)c1: 0
- CC(C)(C)c1cccc(C(=O)OCS(C)(=O)=O)c1: 17
- COC(=O)CC(C)(C)c1cccc(S(C)(=O)=O)c1: 19
- C=C(OC)c1cc(CS(C)(=O)=O)c(C)c(OC)c1: 157